**Calculated isomers (gas phase, 298.15 K, ±1.1 kJ/mol)**

C5H6N2O:

{"isomer": "CC(=O)/N=C\\CC#N", "delta_h_relative_to_the_lowest_isomer_listed_kj_per_mol": 6}
{"isomer": "CC(=O)/N=C/CC#N", "delta_h_relative_to_the_lowest_isomer_listed_kj_per_mol": 0}

C4H9BrO2:

{"isomer": "COCCOCBr", "delta_h_relative_to_the_lowest_isomer_listed_kj_per_mol": 47}
{"isomer": "OCCCOCBr", "delta_h_relative_to_the_lowest_isomer_listed_kj_per_mol": 0}
{"isomer": "CCOCOCBr", "delta_h_relative_to_the_lowest_isomer_listed_kj_per_mol": 11}
{"isomer": "COC[C@@H](Br)CO", "delta_h_relative_to_the_lowest_isomer_listed_kj_per_mol": 6}